## Conformers, calculated (isolated molecules, atoms numbered as in the SMILES, hydrogens last, machine-learned potential, ±0.1 kcal/mol)

### CSc1cccc(Cc2ccccc2)c1

conformer,shape,energy above the lowest (kcal/mol)
1,C1-S2-C3-C4 -177°; C6-C7-C8-C9 135°; C7-C8-C9-C10 113°,0.00
2,C1-S2-C3-C4 -179°; C6-C7-C8-C9 122°; C7-C8-C9-C10 123°,0.07
3,C1-S2-C3-C4 -177°; C6-C7-C8-C9 116°; C7-C8-C9-C10 -57°,0.13
4,C1-S2-C3-C4 -1°; C6-C7-C8-C9 65°; C7-C8-C9-C10 -115°,0.37
5,C1-S2-C3-C4 119°; C6-C7-C8-C9 -56°; C7-C8-C9-C10 116°,1.41

### N[C@@]1(S(N)(=O)=O)C[C@@H](CO)C[C@@H](Br)[C@H]1C(F)(F)F

conformer,shape,energy above the lowest (kcal/mol)
1,H19-N1-C2-S3 -56°; N1-C2-S3-N4 -50°; C2-S3-N4-H21 -106°; C7-C8-C9-O10 -169°; C8-C9-O10-H28 -161°; N1 on C2 axial; S3 on C2 equatorial; C9 on C8 axial; Br13 on C12 axial; C15 on C14 equatorial,0.00
2,H19-N1-C2-S3 -63°; N1-C2-S3-N4 52°; C2-S3-N4-H21 -112°; C7-C8-C9-O10 -173°; C8-C9-O10-H28 -72°; N1 on C2 equatorial; S3 on C2 axial; C9 on C8 equatorial; Br13 on C12 equatorial; C15 on C14 axial,0.24
3,H19-N1-C2-S3 -64°; N1-C2-S3-N4 -168°; C2-S3-N4-H21 -128°; C7-C8-C9-O10 -59°; C8-C9-O10-H28 176°; N1 on C2 axial; S3 on C2 equatorial; C9 on C8 axial; Br13 on C12 axial; C15 on C14 equatorial,1.19
4,H19-N1-C2-S3 -59°; N1-C2-S3-N4 -169°; C2-S3-N4-H21 106°; C7-C8-C9-O10 -171°; C8-C9-O10-H28 70°; N1 on C2 axial; S3 on C2 equatorial; C9 on C8 axial; Br13 on C12 axial; C15 on C14 equatorial,2.39
5,H19-N1-C2-S3 -55°; N1-C2-S3-N4 -53°; C2-S3-N4-H21 -105°; C7-C8-C9-O10 65°; C8-C9-O10-H28 -177°,2.45

### N[C@@]1(S(N)(=O)=O)C[C@@H](CO)C[C@H](Br)[C@@H]1C(F)(F)F

conformer,shape,energy above the lowest (kcal/mol)
1,H19-N1-C2-S3 67°; N1-C2-S3-N4 169°; C2-S3-N4-H21 -126°; C7-C8-C9-O10 79°; C8-C9-O10-H28 -53°; N1 on C2 axial; S3 on C2 equatorial; C9 on C8 axial; Br13 on C12 equatorial; C15 on C14 axial; hydrogen bond O10-H···N1 1.94 Å,0.00
2,H19-N1-C2-S3 -59°; N1-C2-S3-N4 171°; C2-S3-N4-H21 103°; C7-C8-C9-O10 -166°; C8-C9-O10-H28 -170°; N1 on C2 axial; S3 on C2 equatorial; C9 on C8 axial; Br13 on C12 equatorial; C15 on C14 axial,1.26
3,H19-N1-C2-S3 58°; N1-C2-S3-N4 -68°; C2-S3-N4-H21 -104°; C7-C8-C9-O10 -51°; C8-C9-O10-H28 -68°; N1 on C2 axial; S3 on C2 equatorial; C9 on C8 axial; Br13 on C12 equatorial; C15 on C14 axial,1.53
4,H19-N1-C2-S3 -55°; N1-C2-S3-N4 -68°; C2-S3-N4-H21 -104°; C7-C8-C9-O10 -168°; C8-C9-O10-H28 -175°; N1 on C2 axial; S3 on C2 equatorial; C9 on C8 axial; Br13 on C12 equatorial; C15 on C14 axial,1.54
5,H19-N1-C2-S3 -55°; N1-C2-S3-N4 -68°; C2-S3-N4-H21 130°; C7-C8-C9-O10 -171°; C8-C9-O10-H28 67°; N1 on C2 axial; S3 on C2 equatorial; C9 on C8 axial; Br13 on C12 equatorial; C15 on C14 axial,1.71

### CSCOC(=O)CBr

conformer,shape,energy above the lowest (kcal/mol)
1,C1-S2-C3-O4 -72°; S2-C3-O4-C5 -85°; C3-O4-C5-O6 -1°; O4-C5-C7-Br8 76°,0.00
2,C1-S2-C3-O4 -69°; S2-C3-O4-C5 176°; C3-O4-C5-O6 5°; O4-C5-C7-Br8 78°,0.35
3,C1-S2-C3-O4 -87°; S2-C3-O4-C5 91°; C3-O4-C5-O6 1°; O4-C5-C7-Br8 -173°,0.53
4,C1-S2-C3-O4 71°; S2-C3-O4-C5 180°; C3-O4-C5-O6 3°; O4-C5-C7-Br8 81°,0.96
5,C1-S2-C3-O4 71°; S2-C3-O4-C5 179°; C3-O4-C5-O6 0°; O4-C5-C7-Br8 -173°,1.39

### CN(C)CNS(=O)(=O)CF

conformer,shape,energy above the lowest (kcal/mol)
1,C1-N2-C4-N5 -168°; N2-C4-N5-S6 71°; C4-N5-S6-O7 172°; N5-S6-C9-F10 -57°,0.00
2,C1-N2-C4-N5 -64°; N2-C4-N5-S6 108°; C4-N5-S6-O7 -156°; N5-S6-C9-F10 -56°,1.06
3,C1-N2-C4-N5 164°; N2-C4-N5-S6 111°; C4-N5-S6-O7 -150°; N5-S6-C9-F10 -58°,1.65
4,C1-N2-C4-N5 -165°; N2-C4-N5-S6 -155°; C4-N5-S6-O7 -146°; N5-S6-C9-F10 -58°,2.53

### CP(C)c1cc(CO)no1

conformer,shape,energy above the lowest (kcal/mol)
1,C1-P2-C4-C5 -130°; C5-C6-C7-O8 59°; C6-C7-O8-H20 64°,0.00
2,C1-P2-C4-C5 -19°; C5-C6-C7-O8 174°; C6-C7-O8-H20 13°; hydrogen bond O8-H···N9 2.12 Å,0.81
3,C1-P2-C4-C5 -126°; C5-C6-C7-O8 43°; C6-C7-O8-H20 -178°,1.08
4,C1-P2-C4-C5 133°; C5-C6-C7-O8 -42°; C6-C7-O8-H20 177°,1.09
5,C1-P2-C4-C5 176°; C5-C6-C7-O8 53°; C6-C7-O8-H20 62°,1.29